Electron affinities of radicals (calculated, isolated molecules, 298.15 K, machine-learned potential, ±0.5 kcal/mol):

| radical | anion | electron affinity (kcal/mol) |
| --- | --- | --- |
| CCC=CC[NH] | CCC=CC[NH-] | 19.4 |
| [NH]CCOC(=O)CCF | [NH-]CCOC(=O)CCF | 25.7 |
| NCCOC(=O)[CH]CF | NCCOC(=O)[CH-]CF | 52.4 |
| N#C[C]1CC(=O)NC1=O | N#C[C-]1CC(=O)NC1=O | 72.3 |
| N#CC1[CH]C(=O)NC1=O | N#CC1[CH-]C(=O)NC1=O | 65.9 |
| N#CC1CC(=O)[N]C1=O | N#CC1CC(=O)[N-]C1=O | 109.3 |
| CCCC=CC[O] | CCCC=CC[O-] | 44.7 |